## Isomers (calculated, gas phase, 298.15 K)

### C8H16BNO3S (±0.2 kcal/mol)

isomer,enthalpy above the lowest of these (kcal/mol)
C=COC[C@H]1[C@@H](B(O)O)SC[C@H]1NC,4.3
C=COC[C@@H]1[C@@H](NC)CS[C@@H]1B(O)O,2.9
C=COC[C@@H]1[C@@H](B(O)O)SC[C@H]1NC,0.3
C=COC[C@@H]1[C@H](NC)CS[C@H]1B(O)O,0.0

### C9H15N4O2P (±0.7 kcal/mol)

isomer,enthalpy above the lowest of these (kcal/mol)
CC(=O)NC[P@@](C)N(O)c1ccnnc1C,9.0
COC(=O)c1cc(N[C@@]2(P(C)C)CN2)n[nH]1,0.0

### C13H17N5OS (±0.9 kcal/mol)

isomer,enthalpy above the lowest of these (kcal/mol)
N#C[C@@H]1CS[C@@](/N=N/[C@]2(C#N)CC[C@H]3CC[C@H]32)(NO)C1,108.6
CCSc1n[nH]nc1/C=N/[C@@H]1CCCCc2ncoc21,52.8
CSc1cc(N)c(N)c(Cc2cnnc(CCO)n2)c1,35.9
CCc1[nH]nnc1N(C)c1ccc(SC)cc1C(N)=O,29.8
O=C(Nc1c[nH]c2cnncc12)N[C@@H]1CCCSCC1,28.1
CNc1cccc(CN(C(N)=O)c2nc(C)sc2N)c1,0.0

### C8H10O (±0.4 kcal/mol)

isomer,enthalpy above the lowest of these (kcal/mol)
C(#C[C@@H]1CO1)CC1CC1,95.6
O=CCC=C=CC1CC1,71.7
C=C(C)C(=O)CC#CC,54.6
CC#CC/C=C/C(C)=O,53.8
Cc1ccc(O)c(C)c1,0.0

### C4H5BrO (±0.3 kcal/mol)

isomer,enthalpy above the lowest of these (kcal/mol)
C#CCOCBr,34.3
O=C1CC[C@@H]1Br,1.0
Br[C@@H]1C=COC1,0.0

### C14H15NO3 (±0.3 kcal/mol)

isomer,enthalpy above the lowest of these (kcal/mol)
O=C(/C=C\C1CCC1)Cc1ccc([N+](=O)[O-])cc1,2.2
O=C(/C=C/C1CCC1)Cc1ccc([N+](=O)[O-])cc1,0.0